Proton affinities (calculated, gas phase, 298.15 K, from a machine-learned potential, ±2 kJ/mol)

FC1CC(c2ccccc2)CO1

ion formed	atom	proton affinity (kJ/mol)
FC1CC(c2ccccc2)C[OH+]1	O	793

COCOc1cccc(CO)c1

ion formed	atom	proton affinity (kJ/mol)
C[OH+]COc1cccc(CO)c1	O	821
COC[OH+]c1cccc(CO)c1	O	816
COCOc1cccc(C[OH2+])c1	O	812